Enthalpies of homolysis (computed, gas phase, 298.15 K, ±2 kJ/mol)

COc1nccc(C(C)=O)n1

bond	radicals formed	enthalpy of homolysis (kJ/mol)
C-O	methyl radical ([CH3]) + CC(=O)c1ccnc([O])n1	337
C-C	COc1nccc([C]=O)n1 + methyl radical ([CH3])	374
C-C	COc1n[c]ccn1 + acetyl radical (C[C]=O)	386
C-H	[CH2]C(=O)c1ccnc(OC)n1 + hydrogen atom ([H])	399
C-H	[CH2]Oc1nccc(C(C)=O)n1 + hydrogen atom ([H])	414
C-H	COc1n[c]cc(C(C)=O)n1 + hydrogen atom ([H])	449
C-O	methoxy radical (C[O]) + CC(=O)c1ccn[c]n1	452
C-H	COc1nc[c]c(C(C)=O)n1 + hydrogen atom ([H])	492

COc1nccc(C2CC2)n1

bond	radicals formed	enthalpy of homolysis (kJ/mol)
C-O	methyl radical ([CH3]) + [O]c1nccc(C2CC2)n1	334
C-H	[CH2]Oc1nccc(C2CC2)n1 + hydrogen atom ([H])	413
C-H	COc1nccc([C]2CC2)n1 + hydrogen atom ([H])	429
C-H	COc1n[c]cc(C2CC2)n1 + hydrogen atom ([H])	448
C-O	methoxy radical (C[O]) + [c]1nccc(C2CC2)n1	449
C-H	COc1nccc(C2[CH]C2)n1 + hydrogen atom ([H])	457
C-C	COc1n[c]ccn1 + [CH]1CC1	467
C-H	COc1nc[c]c(C2CC2)n1 + hydrogen atom ([H])	484

COc1nccc(CN)n1

bond	radicals formed	enthalpy of homolysis (kJ/mol)
C-H	COc1nccc([CH]N)n1 + hydrogen atom ([H])	315
C-N	[CH2]c1ccnc(OC)n1 + amino radical ([NH2])	317
C-O	methyl radical ([CH3]) + NCc1ccnc([O])n1	333
C-C	COc1n[c]ccn1 + [CH2]N	386
C-H	[CH2]Oc1nccc(CN)n1 + hydrogen atom ([H])	413
N-H	COc1nccc(C[NH])n1 + hydrogen atom ([H])	419
C-H	COc1n[c]cc(CN)n1 + hydrogen atom ([H])	448
C-O	methoxy radical (C[O]) + NCc1ccn[c]n1	449
C-H	COc1nc[c]c(CN)n1 + hydrogen atom ([H])	483

COc1nccc(CO)n1

bond	radicals formed	enthalpy of homolysis (kJ/mol)
C-H	COc1nccc([CH]O)n1 + hydrogen atom ([H])	332
C-O	methyl radical ([CH3]) + [O]c1nccc(CO)n1	336
C-O	[CH2]c1ccnc(OC)n1 + hydroxyl radical ([OH])	358
C-C	COc1n[c]ccn1 + [CH2]O	409
C-H	[CH2]Oc1nccc(CO)n1 + hydrogen atom ([H])	415
O-H	COc1nccc(C[O])n1 + hydrogen atom ([H])	447
C-H	COc1n[c]cc(CO)n1 + hydrogen atom ([H])	451
C-O	methoxy radical (C[O]) + OCc1ccn[c]n1	454
C-H	COc1nc[c]c(CO)n1 + hydrogen atom ([H])	485

COc1nccc(N(C)C)n1

bond	radicals formed	enthalpy of homolysis (kJ/mol)
C-N	C[N]c1ccnc(OC)n1 + methyl radical ([CH3])	330
C-O	methyl radical ([CH3]) + CN(C)c1ccnc([O])n1	332
C-H	[CH2]N(C)c1ccnc(OC)n1 + hydrogen atom ([H])	384
C-H	[CH2]Oc1nccc(N(C)C)n1 + hydrogen atom ([H])	412
C-N	COc1n[c]ccn1 + C[N]C	416
C-O	methoxy radical (C[O]) + CN(C)c1ccn[c]n1	448
C-H	COc1n[c]cc(N(C)C)n1 + hydrogen atom ([H])	449
C-H	COc1nc[c]c(N(C)C)n1 + hydrogen atom ([H])	476

COc1nccc(N)n1

bond	radicals formed	enthalpy of homolysis (kJ/mol)
C-O	methyl radical ([CH3]) + Nc1ccnc([O])n1	333
C-H	[CH2]Oc1nccc(N)n1 + hydrogen atom ([H])	413
N-H	COc1nccc([NH])n1 + hydrogen atom ([H])	419
C-O	methoxy radical (C[O]) + Nc1ccn[c]n1	450
C-H	COc1n[c]cc(N)n1 + hydrogen atom ([H])	450
C-N	COc1n[c]ccn1 + amino radical ([NH2])	451
C-H	COc1nc[c]c(N)n1 + hydrogen atom ([H])	484

COc1nccc(OC(C)=O)n1

bond	radicals formed	enthalpy of homolysis (kJ/mol)
C-O	methyl radical ([CH3]) + CC(=O)Oc1ccnc([O])n1	335
C-O	COc1nccc([O])n1 + acetyl radical (C[C]=O)	346
C-C	COc1nccc(O[C]=O)n1 + methyl radical ([CH3])	386
C-O	COc1n[c]ccn1 + CC([O])=O	410
C-H	[CH2]C(=O)Oc1ccnc(OC)n1 + hydrogen atom ([H])	412
C-H	[CH2]Oc1nccc(OC(C)=O)n1 + hydrogen atom ([H])	414
C-H	COc1n[c]cc(OC(C)=O)n1 + hydrogen atom ([H])	452
C-O	methoxy radical (C[O]) + CC(=O)Oc1ccn[c]n1	452
C-H	COc1nc[c]c(OC(C)=O)n1 + hydrogen atom ([H])	485

COc1nccc(S)n1

bond	radicals formed	enthalpy of homolysis (kJ/mol)
C-O	methyl radical ([CH3]) + [O]c1nccc(S)n1	336
C-S	COc1n[c]ccn1 + sulfanyl radical ([SH])	357
S-H	COc1nccc([S])n1 + hydrogen atom ([H])	372
C-H	[CH2]Oc1nccc(S)n1 + hydrogen atom ([H])	414
C-H	COc1n[c]cc(S)n1 + hydrogen atom ([H])	450
C-O	methoxy radical (C[O]) + Sc1ccn[c]n1	452
C-H	COc1nc[c]c(S)n1 + hydrogen atom ([H])	487